## Bond strengths (computed, isolated molecules, 298.15 K, machine-learned potential, ±2 kJ/mol)

### Oc1cc(Cc2ccccc2)on1

bond: radicals formed | bond dissociation enthalpy (kJ/mol)
C-H: Oc1cc([CH]c2ccccc2)on1 + [H] | 335
C-C: [CH2]c1cc(O)no1 + [c]1ccccc1 | 376
O-H: [O]c1cc(Cc2ccccc2)on1 + [H] | 382
C-C: Oc1c[c]on1 + [CH2]c1ccccc1 | 413
C-H: Oc1cc(Cc2c[c]ccc2)on1 + [H] | 471
C-H: Oc1cc(Cc2[c]cccc2)on1 + [H] | 471
C-H: Oc1cc(Cc2cc[c]cc2)on1 + [H] | 472
C-O: [OH] + [c]1cc(Cc2ccccc2)on1 | 486
C-H: Oc1[c]c(Cc2ccccc2)on1 + [H] | 511

### COCC(O)CN

C-C: COC[CH]O + [CH2]N | 337
C-C: [CH2]OC + NC[CH]O | 345
C-O: [CH3] + NCC(O)C[O] | 347
C-O: C[O] + [CH2]C(O)CN | 361
C-N: [CH2]C(O)COC + [NH2] | 365
C-H: COCC(O)[CH]N + [H] | 385
C-H: COC[C](O)CN + [H] | 391
C-H: CO[CH]C(O)CN + [H] | 401
C-H: [CH2]OCC(O)CN + [H] | 404
C-O: COC[CH]CN + [OH] | 415
N-H: COCC(O)C[NH] + [H] | 420
O-H: COCC([O])CN + [H] | 449

### CC(=O)NCC(O)Cc1ccccc1

C-C: CC(=O)NC[CH]O + [CH2]c1ccccc1 | 311
C-C: [CH2]NC(C)=O + O[CH]Cc1ccccc1 | 352
C-C: [CH3] + O=[C]NCC(O)Cc1ccccc1 | 381
C-H: CC(=O)NCC(O)[CH]c1ccccc1 + [H] | 383
C-H: CC(=O)NC[C](O)Cc1ccccc1 + [H] | 384
C-H: CC(=O)N[CH]C(O)Cc1ccccc1 + [H] | 398
C-N: C[C]=O + [NH]CC(O)Cc1ccccc1 | 410
C-H: [CH2]C(=O)NCC(O)Cc1ccccc1 + [H] | 412
C-O: CC(=O)NC[CH]Cc1ccccc1 + [OH] | 414
C-N: CC([NH])=O + [CH2]C(O)Cc1ccccc1 | 417
C-C: [CH2]C(O)CNC(C)=O + [c]1ccccc1 | 442
O-H: CC(=O)NCC([O])Cc1ccccc1 + [H] | 454
N-H: CC(=O)[N]CC(O)Cc1ccccc1 + [H] | 454
C-H: CC(=O)NCC(O)Cc1c[c]ccc1 + [H] | 470
C-H: CC(=O)NCC(O)Cc1[c]cccc1 + [H] | 471
C-H: CC(=O)NCC(O)Cc1cc[c]cc1 + [H] | 472